Computed positions (Å) and forces (eV/Å, ±0.009), distorted molecules. Atoms in the order of the SMILES, hydrogens last

**C#CC/C=C/c1ccncc1**

Energy above the relaxed shape: 0.316 eV

Positions:
C1 2.828 -2.667 1.380
C2 2.812 -1.482 1.306
C3 2.708 -0.021 1.179
C4 1.439 0.512 0.544
C5 0.411 -0.251 0.223
C6 -0.853 0.264 -0.378
C7 -1.782 -0.673 -0.941
C8 -2.979 -0.219 -1.479
N9 -3.304 1.082 -1.520
C10 -2.443 1.921 -1.019
C11 -1.247 1.610 -0.446
H12 2.823 -3.751 1.509
H13 3.543 0.306 0.523
H14 2.853 0.429 2.182
H15 1.395 1.574 0.463
H16 0.489 -1.319 0.293
H17 -1.574 -1.734 -0.926
H18 -3.678 -0.929 -1.833
H19 -2.733 3.028 -1.020
H20 -0.633 2.340 -0.030

Forces:
C1 -0.001 -2.968 0.374
C2 -0.456 2.169 -0.238
C3 0.651 0.177 -0.341
C4 0.763 -0.584 1.065
C5 -1.345 0.423 -1.014
C6 -0.724 -1.015 -0.502
C7 0.712 0.843 0.550
C8 1.092 0.697 0.650
N9 -1.114 -1.171 -0.637
C10 -0.575 3.264 0.179
C11 0.763 -2.225 0.170
H12 0.080 1.103 -0.191
H13 -0.248 -0.016 0.587
H14 -0.026 -0.090 -0.597
H15 -0.006 0.570 -0.151
H16 0.014 -0.340 0.171
H17 0.084 -0.001 0.037
H18 -0.727 -0.418 -0.487
H19 0.286 -1.662 -0.161
H20 0.779 1.242 0.536

**C#CCC(=O)/C=C/O**

Energy above the relaxed shape: 7.270 eV

Positions:
C1 -0.483 -0.546 2.761
C2 0.023 -1.219 1.766
C3 0.106 -1.736 0.445
C4 -0.110 -0.760 -0.728
O5 -0.597 -1.404 -1.839
C6 0.133 0.472 -0.506
C7 0.094 1.573 -1.658
O8 0.005 2.645 -1.710
H9 -0.675 -0.344 3.756
H10 -0.392 -2.649 0.135
H11 1.327 -2.021 0.297
H12 0.542 0.986 0.429
H13 -0.425 1.367 -2.564
H14 0.384 3.122 -0.637

Forces:
C1 2.969 -3.908 -5.814
C2 -3.751 3.506 5.496
C3 4.426 -0.766 -2.133
C4 -3.417 -9.638 -4.355
O5 2.173 3.136 4.077
C6 2.763 12.028 -1.524
C7 -1.813 -25.593 2.292
O8 1.973 25.568 5.961
H9 -0.213 0.530 1.319
H10 -0.362 -0.005 0.697
H11 -2.958 0.544 0.249
H12 -0.639 -1.260 -1.049
H13 0.166 -3.080 -1.596
H14 -1.317 -1.061 -3.618